Isomers (calculated, gas phase, 298.15 K, ±0.2 kcal/mol):

**C9H19F2N3**

{"isomer": "C[C@]1([C@@H](N)C(F)F)CCCN(CN)C1", "enthalpy_above_the_lowest_of_these_kcal_per_mol": 0.0}
{"isomer": "C[C@]1([C@H](N)C(F)F)CCCN(CN)C1", "enthalpy_above_the_lowest_of_these_kcal_per_mol": 2.1}

**C17H28N6O**

{"isomer": "O=C(N[C@]12CCCC[C@@H]1[C@H]1CCCC[C@H]1NCCC2)n1cnnn1", "enthalpy_above_the_lowest_of_these_kcal_per_mol": 0.0}
{"isomer": "O=C(N[C@]12CCCC[C@H]1[C@H]1CCCC[C@@H]1NCCC2)n1cnnn1", "enthalpy_above_the_lowest_of_these_kcal_per_mol": 2.1}
{"isomer": "O=C(N[C@]12CCCC[C@@H]1[C@H]1CCCC[C@@H]1NCCC2)n1cnnn1", "enthalpy_above_the_lowest_of_these_kcal_per_mol": 3.7}
{"isomer": "O=C(N[C@]12CCCC[C@H]1[C@@H]1CCCC[C@H]1NCCC2)n1cnnn1", "enthalpy_above_the_lowest_of_these_kcal_per_mol": 7.2}

**C7H13F3N2**

{"isomer": "NCC[C@H]1CC[C@@H](C(F)(F)F)N1", "enthalpy_above_the_lowest_of_these_kcal_per_mol": 0.0}
{"isomer": "NCC[C@H]1CC[C@H](C(F)(F)F)N1", "enthalpy_above_the_lowest_of_these_kcal_per_mol": 0.9}

**C11H13NO2**

{"isomer": "O=C(Cc1ccccc1)/N=C/CCO", "enthalpy_above_the_lowest_of_these_kcal_per_mol": 0.0}
{"isomer": "O=C(Cc1ccccc1)/N=C\\CCO", "enthalpy_above_the_lowest_of_these_kcal_per_mol": 1.2}

**C7H11NO3**

{"isomer": "CC(=O)C[C@H](O)/C=C/C(N)=O", "enthalpy_above_the_lowest_of_these_kcal_per_mol": 0.0}
{"isomer": "CC(=O)C[C@H](O)/C=C\\C(N)=O", "enthalpy_above_the_lowest_of_these_kcal_per_mol": 0.8}

**C5H7F3N2O3**

{"isomer": "NCCC(=O)O/N=C\\OC(F)(F)F", "enthalpy_above_the_lowest_of_these_kcal_per_mol": 0.0}
{"isomer": "NCCC(=O)O/N=C/OC(F)(F)F", "enthalpy_above_the_lowest_of_these_kcal_per_mol": 1.6}